A distorted molecule: calculated positions (Å) and forces (eV/Å, ±0.009); atoms in the order of the SMILES, hydrogens last

C=C[C@H]1COC(=O)[C@@H]1[Si](C)(C)C

Energy above the relaxed shape: 0.506 eV

atom x y z Fx Fy Fz
C1 -1.409 2.929 -0.520 0.368 -0.771 -2.467
C2 -1.196 1.795 -1.210 0.603 -0.358 -0.332
C3 -1.318 0.401 -0.597 0.195 1.816 -0.079
C4 -2.412 -0.358 -1.284 0.412 -1.705 -0.693
O5 -2.024 -1.770 -1.121 -2.482 0.841 -0.405
C6 -0.749 -1.855 -0.927 2.432 -1.026 0.022
O7 -0.173 -2.918 -0.913 -0.028 0.004 0.126
C8 -0.101 -0.515 -0.741 -0.132 0.547 -1.010
Si9 1.144 -0.527 0.647 0.809 1.619 0.010
C10 2.650 -1.448 0.131 0.363 -0.975 -0.259
C11 0.365 -1.244 2.127 -1.445 -0.675 0.821
C12 1.642 1.292 1.028 -2.228 -0.627 -2.670
H13 -1.731 2.916 0.462 -0.460 -0.089 1.868
H14 -1.350 3.877 -1.015 0.126 0.328 -0.088
H15 -0.872 1.792 -2.296 -0.452 0.224 1.348
H16 -1.570 0.533 0.459 -0.052 -0.108 0.006
H17 -2.509 -0.196 -2.362 0.345 0.222 0.114
H18 -3.380 -0.273 -0.870 -0.925 0.239 0.642
H19 0.436 -0.275 -1.692 -0.292 -0.208 0.545
H20 3.406 -1.510 0.913 -0.058 0.180 0.195
H21 2.390 -2.499 -0.105 0.091 0.589 -0.107
H22 3.150 -0.991 -0.732 -0.229 -0.123 0.041
H23 1.027 -1.256 2.980 0.376 -0.069 0.191
H24 -0.541 -0.712 2.488 0.472 -0.092 -0.403
H25 0.033 -2.283 1.945 0.261 0.355 0.042
H26 2.021 1.814 0.137 0.172 -0.322 0.253
H27 0.766 1.872 1.306 -0.167 0.011 0.282
H28 2.324 1.308 1.786 1.923 0.174 2.005